# Tautomeric equilibria (calculated, gas phase, 298.15 K, ±2 kJ/mol)

| tautomer A | tautomer B | ΔH (A to B) (kJ/mol) | ΔG (A to B) (kJ/mol) | B at equilibrium (%) |
| --- | --- | --- | --- | --- |
| CC(=O)CC=C(O)CCN | CC(O)=CCC(O)=CCN | 32.1 | 36.1 | <1 |
| CC(=O)CC=C(O)CCN | CC(=O)CCC(O)=CCN | 0.3 | 0.7 | 43 |
| CC(=O)CC=C(O)CCN | CC(=O)CCC(=O)CCN | -37.6 | -38.3 | >99 |
| CC(=O)CC=C(O)CCN | C=C(O)CC=C(O)CCN | 57.4 | 59.0 | <1 |
| CC(=O)CC=C(O)Cc1ccccc1 | C=C(O)CC=C(O)Cc1ccccc1 | 57.1 | 59.0 | <1 |
| CC(=O)CC=C(O)Cc1ccccc1 | CC(O)=CCC(=O)Cc1ccccc1 | 0.8 | 2.5 | 27 |
| CC(=O)CC=C(O)Cc1ccccc1 | CC(=O)CCC(O)=Cc1ccccc1 | -8.8 | -8.4 | 97 |
| CC(=O)CC=C(O)Cc1ccccc1 | CC(O)=CC=C(O)Cc1ccccc1 | 34.3 | 34.5 | <1 |
| CC(=O)CCC(O)=CC(F)(F)F | CC(O)=CC=C(O)CC(F)(F)F | 28.6 | 28.9 | <1 |
| CC(=O)CCC(O)=CC(F)(F)F | CC(=O)CCC(=O)CC(F)(F)F | -36.8 | -39.5 | >99 |
| CC(=O)CCC(O)=CC(F)(F)F | CC(=O)CC=C(O)CC(F)(F)F | -1.0 | -1.3 | 63 |
| CC(=O)CCC(O)=CC(F)(F)F | CC(O)=CCC(=O)CC(F)(F)F | 7.6 | 9.1 | 2 |